Computed electron affinities of radicals (gas phase, 298.15 K, ±2 kJ/mol)

radical: anion, electron affinity (kJ/mol)
COC(=O)C=C=CC[O]: COC(=O)C=C=CC[O-], 231
COCC=C=C[CH]C=O: COCC=C=C[CH-]C=O, 201